# Geometry of C=C/C=C(\C)Cc1ccccc1, C12H14 (calculated, isolated molecules, Å, at the energy minimum)

Rotational constants (GHz): 2.220, 0.444, 0.409

26
C=C/C=C(\C)Cc1ccccc1
H -1.62 -1.26 -0.52
H -0.84 -0.13 1.80
C -1.52 1.23 -1.07
C 0.92 0.85 -1.56
C -1.57 2.64 -1.39
H 0.97 1.90 -1.83
H -2.46 0.79 -0.74
H 0.56 -0.63 3.77
C -0.45 0.42 -1.13
C -0.57 -1.03 -0.73
H 3.03 -3.16 1.36
C 0.28 -1.37 0.46
C 1.89 -1.93 2.69
H -3.63 2.92 -1.03
C 0.79 -1.08 2.81
H 1.64 0.66 -0.76
H 2.50 -2.15 3.55
H -0.66 3.13 -1.70
C 2.18 -2.50 1.46
C 0.00 -0.80 1.71
H -0.27 -1.66 -1.57
C 1.38 -2.22 0.35
H 1.24 0.26 -2.42
H 1.61 -2.67 -0.60
C -2.70 3.37 -1.33
H -2.71 4.42 -1.58